## Conformers of CCO[C@@H]1N[C@H](C(F)F)[C@H]2CCSCC[C@H]2N1 (computed, gas phase, atoms numbered as in the SMILES, hydrogens last, machine-learned potential, ±0.1 kcal/mol)

conformer: shape | ΔE (kcal/mol)
1: C1-C2-O3-C4 -175°; C2-O3-C4-N5 -167°; N5-C6-C7-F8 -63° | 0.00
2: C1-C2-O3-C4 -176°; C2-O3-C4-N5 -165°; N5-C6-C7-F8 170°; O3 on C4 equatorial; C7 on C6 equatorial; C11 on C10 equatorial; C15 on C16 axial | 0.13
3: C1-C2-O3-C4 -180°; C2-O3-C4-N5 -71°; N5-C6-C7-F8 -60°; O3 on C4 equatorial; C7 on C6 equatorial; C11 on C10 equatorial; C15 on C16 axial | 1.26
4: C1-C2-O3-C4 -86°; C2-O3-C4-N5 -77°; N5-C6-C7-F8 166°; O3 on C4 equatorial; C7 on C6 equatorial; C11 on C10 equatorial; C15 on C16 axial | 1.34
5: C1-C2-O3-C4 -180°; C2-O3-C4-N5 -167°; N5-C6-C7-F8 -82°; O3 on C4 equatorial; C7 on C6 equatorial; C11 on C10 equatorial; C15 on C16 axial | 1.58